Effects of one substituent (computed, isolated molecules, 298.15 K, machine-learned potential, ±2 kJ/mol)

**Bond dissociation enthalpy**

substituent: molecule; product; bond dissociation enthalpy (kJ/mol)
vinyl: C=CCNC(=O)NCCO; [CH2]C=C + [NH]C(=O)NCCO; 321
cyano: N#CCNC(=O)NCCO; [CH2]C#N + [NH]C(=O)NCCO; 339
methylthio: CSCNC(=O)NCCO; [CH2]SC + [NH]C(=O)NCCO; 357
mercapto: O=C(NCS)NCCO; [NH]C(=O)NCCO + [CH2]S; 360
formyl: O=CCNC(=O)NCCO; [CH2]C=O + [NH]C(=O)NCCO; 360
methoxycarbonyl: COC(=O)CNC(=O)NCCO; [CH2]C(=O)OC + [NH]C(=O)NCCO; 363
carboxy: O=C(O)CNC(=O)NCCO; [CH2]C(=O)O + [NH]C(=O)NCCO; 364
dimethylamino: CN(C)CNC(=O)NCCO; [CH2]N(C)C + [NH]C(=O)NCCO; 369
amino: NCNC(=O)NCCO; [CH2]N + [NH]C(=O)NCCO; 370
carbamoyl: NC(=O)CNC(=O)NCCO; [CH2]C(N)=O + [NH]C(=O)NCCO; 374
H: CNC(=O)NCCO; [CH3] + [NH]C(=O)NCCO; 377
acetamido: CC(=O)NCNC(=O)NCCO; [CH2]NC(C)=O + [NH]C(=O)NCCO; 379
methyl: CCNC(=O)NCCO; [CH2]C + [NH]C(=O)NCCO; 382
methoxy: COCNC(=O)NCCO; [CH2]OC + [NH]C(=O)NCCO; 382
tert-butyl: CC(C)(C)CNC(=O)NCCO; [CH2]C(C)(C)C + [NH]C(=O)NCCO; 388
benzyl: O=C(NCCO)NCCc1ccccc1; [NH]C(=O)NCCO + [CH2]Cc1ccccc1; 393
acetoxy: CC(=O)OCNC(=O)NCCO; [CH2]OC(C)=O + [NH]C(=O)NCCO; 396
nitro: O=C(NCCO)NC[N+](=O)[O-]; [NH]C(=O)NCCO + [CH2][N+](=O)[O-]; 398
aminomethyl: NCCNC(=O)NCCO; [CH2]CN + [NH]C(=O)NCCO; 403
fluoro: O=C(NCF)NCCO; [NH]C(=O)NCCO + [CH2]F; 408

bromo: CC(CCBr)[N+](=O)[O-]; C[CH][N+](=O)[O-] + [CH2]CBr; 353
methylthio: CSCCC(C)[N+](=O)[O-]; [CH2]CSC + C[CH][N+](=O)[O-]; 360
chloro: CC(CCCl)[N+](=O)[O-]; C[CH][N+](=O)[O-] + [CH2]CCl; 361
nitro: CC(CC[N+](=O)[O-])[N+](=O)[O-]; C[CH][N+](=O)[O-] + [CH2]C[N+](=O)[O-]; 363
tert-butyl: CC(CCC(C)(C)C)[N+](=O)[O-]; C[CH][N+](=O)[O-] + [CH2]CC(C)(C)C; 363
isopropyl: CC(C)CCC(C)[N+](=O)[O-]; [CH2]CC(C)C + C[CH][N+](=O)[O-]; 365
methyl: CCCC(C)[N+](=O)[O-]; [CH2]CC + C[CH][N+](=O)[O-]; 365
cyano: CC(CCC#N)[N+](=O)[O-]; C[CH][N+](=O)[O-] + [CH2]CC#N; 365
ethyl: CCCCC(C)[N+](=O)[O-]; [CH2]CCC + C[CH][N+](=O)[O-]; 365
dimethylamino: CC(CCN(C)C)[N+](=O)[O-]; C[CH][N+](=O)[O-] + [CH2]CN(C)C; 366
aminomethyl: CC(CCCN)[N+](=O)[O-]; C[CH][N+](=O)[O-] + [CH2]CCN; 367
cyclopropyl: CC(CCC1CC1)[N+](=O)[O-]; C[CH][N+](=O)[O-] + [CH2]CC1CC1; 367
hydroxy: CC(CCO)[N+](=O)[O-]; C[CH][N+](=O)[O-] + [CH2]CO; 367
vinyl: C=CCCC(C)[N+](=O)[O-]; [CH2]CC=C + C[CH][N+](=O)[O-]; 367
ethynyl: C#CCCC(C)[N+](=O)[O-]; C#CC[CH2] + C[CH][N+](=O)[O-]; 368
hydroxymethyl: CC(CCCO)[N+](=O)[O-]; C[CH][N+](=O)[O-] + [CH2]CCO; 369
acetoxy: CC(=O)OCCC(C)[N+](=O)[O-]; [CH2]COC(C)=O + C[CH][N+](=O)[O-]; 370
acetyl: CC(=O)CCC(C)[N+](=O)[O-]; [CH2]CC(C)=O + C[CH][N+](=O)[O-]; 370
carbamoyl: CC(CCC(N)=O)[N+](=O)[O-]; C[CH][N+](=O)[O-] + [CH2]CC(N)=O; 371
acetamido: CC(=O)NCCC(C)[N+](=O)[O-]; [CH2]CNC(C)=O + C[CH][N+](=O)[O-]; 374

**Proton affinity**

substituent: molecule; product; proton affinity (kJ/mol)
cyano: N#Cc1ccc(C(=O)O)nc1; N#Cc1ccc(C(=O)O)[nH+]c1; 866
trifluoromethyl: O=C(O)c1ccc(C(F)(F)F)cn1; O=C(O)c1ccc(C(F)(F)F)c[nH+]1; 881
methylsulfonyl: CS(=O)(=O)c1ccc(C(=O)O)nc1; CS(=O)(=O)c1ccc(C(=O)O)[nH+]c1; 886
formyl: O=Cc1ccc(C(=O)O)nc1; O=Cc1ccc(C(=O)O)[nH+]c1; 889
chloro: O=C(O)c1ccc(Cl)cn1; O=C(O)c1ccc(Cl)c[nH+]1; 894
carbamoyl: NC(=O)c1ccc(C(=O)O)nc1; NC(=O)c1ccc(C(=O)O)[nH+]c1; 907
methoxycarbonyl: COC(=O)c1ccc(C(=O)O)nc1; COC(=O)c1ccc(C(=O)O)[nH+]c1; 910
mercapto: O=C(O)c1ccc(S)cn1; O=C(O)c1ccc(S)c[nH+]1; 911
H: O=C(O)c1ccccn1; O=C(O)c1cccc[nH+]1; 913
hydroxy: O=C(O)c1ccc(O)cn1; O=C(O)c1ccc(O)c[nH+]1; 916
acetoxy: CC(=O)Oc1ccc(C(=O)O)nc1; CC(=O)Oc1ccc(C(=O)O)[nH+]c1; 920
methyl: Cc1ccc(C(=O)O)nc1; Cc1ccc(C(=O)O)[nH+]c1; 926
methylthio: CSc1ccc(C(=O)O)nc1; CSc1ccc(C(=O)O)[nH+]c1; 927
methoxy: COc1ccc(C(=O)O)nc1; COc1ccc(C(=O)O)[nH+]c1; 928
ethyl: CCc1ccc(C(=O)O)nc1; CCc1ccc(C(=O)O)[nH+]c1; 929
hydroxymethyl: O=C(O)c1ccc(CO)cn1; O=C(O)c1ccc(CO)c[nH+]1; 933
cyclopropyl: O=C(O)c1ccc(C2CC2)cn1; O=C(O)c1ccc(C2CC2)c[nH+]1; 934
tert-butyl: CC(C)(C)c1ccc(C(=O)O)nc1; CC(C)(C)c1ccc(C(=O)O)[nH+]c1; 937
aminomethyl: NCc1ccc(C(=O)O)nc1; NCc1ccc(C(=O)O)[nH+]c1; 938
dimethylamino: CN(C)c1ccc(C(=O)O)nc1; CN(C)c1ccc(C(=O)O)[nH+]c1; 959